Reaction energies, computed (isolated molecules, 298.15 K, ±2 kJ/mol):

reaction: reaction enthalpy (kJ/mol)
- CCCC1C2CCCC12 = C=CCC1C2CCCC12 + [H][H]: 126.1
- C=CCCC1CCCC1 = C=CCC1C2CCCC12 + [H][H]: 134.3
- C=CCC1(Cl)C2CCCC21 + Cl = C=CCC1C2CCCC12 + ClCl: 120.9
- CC(Cl)CC1C2CCCC21 = C=CCC1C2CCCC12 + Cl: 77.2